**Bonds broken and formed, computed (isolated molecules, 298.15 K, bond dissociation enthalpies in kcal/mol, ±0.6 kcal/mol)**

C=CCc1ccnc(-c2ccc([N+](=O)[O-])cc2)n1 + chloromethane, CCl → methane, C + C=CCc1nc(-c2ccc([N+](=O)[O-])cc2)ncc1Cl: ΔH -3.5 kcal/mol
  broken: H-C in C=CCc1ccnc(-c2ccc([N+](=O)[O-])cc2)n1 114.8, C-Cl in chloromethane, CCl 83.6
  formed: H-C in methane, C 104.7, C-Cl in C=CCc1nc(-c2ccc([N+](=O)[O-])cc2)ncc1Cl 97.2

CCC(C)c1cccc(C(=O)OC)c1 + hydrogen peroxide, OO → CCC(C)c1cccc(C(=O)O)c1 + methyl hydroperoxide, COO: ΔH -2.9 kcal/mol
  broken: C-O in CCC(C)c1cccc(C(=O)OC)c1 100.5, O-O in hydrogen peroxide, OO 50.1
  formed: C-O in CCC(C)c1cccc(C(=O)O)c1 109.4, O-O in methyl hydroperoxide, COO 44.1

N#CCCCc1ccc([N+](=O)[O-])cc1 + chlorine, ClCl → hydrogen chloride, Cl + N#CCC(Cl)Cc1ccc([N+](=O)[O-])cc1: ΔH -28.8 kcal/mol
  broken: H-C in N#CCCCc1ccc([N+](=O)[O-])cc1 100.7, Cl-Cl in chlorine, ClCl 57.8
  formed: H-Cl in hydrogen chloride, Cl 103.0, C-Cl in N#CCC(Cl)Cc1ccc([N+](=O)[O-])cc1 84.3